Computed positions (Å) and forces (eV/Å, ±0.009), a distorted molecule. Atoms in the order of the SMILES, hydrogens last

CC(=O)[C@H]1CC[C@H]([C@@H]2CO2)C1=O

Energy above the relaxed shape: 0.53 eV

C1: at (1.70, 0.72, 3.07); force (0.70, 0.69, -1.54)
C2: at (0.36, 0.26, 2.55); force (-0.16, -0.49, 0.87)
O3: at (-0.68, 0.32, 3.18); force (0.33, 0.44, 0.31)
C4: at (0.32, -0.35, 1.19); force (0.62, -0.61, -0.75)
C5: at (-0.94, -1.18, 0.83); force (1.04, 0.49, -0.60)
C6: at (-1.06, -1.05, -0.73); force (-1.60, 0.93, 1.47)
C7: at (-0.70, 0.42, -0.95); force (0.72, 0.11, -1.22)
C8: at (-0.15, 0.74, -2.36); force (-0.02, -0.31, 0.88)
C9: at (-0.53, -0.08, -3.52); force (1.69, 1.85, 0.70)
O10: at (0.79, -0.21, -2.92); force (-0.83, -0.03, 0.33)
C11: at (0.38, 0.78, 0.12); force (-3.81, -5.04, -0.64)
O12: at (1.11, 1.66, 0.06); force (3.44, 4.31, -0.02)
H13: at (1.62, 1.25, 4.02); force (-0.02, -0.22, -0.08)
H14: at (2.15, 1.43, 2.27); force (-0.64, -1.09, 1.26)
H15: at (2.40, -0.15, 3.13); force (-0.60, 0.66, 0.07)
H16: at (1.25, -0.96, 1.03); force (-0.57, 0.49, 0.05)
H17: at (-0.84, -2.20, 1.14); force (0.04, -0.44, 0.20)
H18: at (-1.77, -0.74, 1.36); force (-0.35, 0.10, -0.11)
H19: at (-0.37, -1.69, -1.24); force (0.36, -0.34, -0.20)
H20: at (-2.11, -1.29, -1.01); force (0.91, 0.16, -0.06)
H21: at (-1.53, 1.11, -0.78); force (-0.11, -0.23, 0.08)
H22: at (0.15, 1.77, -2.47); force (-0.06, -0.15, -0.28)
H23: at (-1.21, -0.86, -3.41); force (-0.93, -1.51, 0.26)
H24: at (-0.47, 0.41, -4.45); force (-0.19, 0.25, -1.01)